**Calculated heats of reaction (gas phase, 298.15 K, machine-learned potential, ±0.7 kcal/mol)**

reaction: reaction enthalpy (kcal/mol), ΔG (kcal/mol)
- C=CC(OCC=CC#N)C(=C)C + chlorine (ClCl) = C=CC(OCC=CC#N)C(=C)CCl + hydrogen chloride (Cl): -26.3, -25.5
- NC=Cc1ccco1 + methane (C) = C=CN + 2-methylfuran (Cc1ccco1): 8.8, 6.5
- CN(C)CC(=O)CO + methanol (CO) = COC(O)(CO)CN(C)C: -11.2, 2.0
- C=C(COC=CCC)Cc1ccccc1 + chlorine (ClCl) = C=C(COC=CCCCl)Cc1ccccc1 + hydrogen chloride (Cl): -29.1, -28.5